**Conformers (calculated, isolated molecules, atoms numbered as in the SMILES, hydrogens last, ±0.1 kcal/mol)**

**OC/C=C\c1cccc(F)c1**

conformer  shape                                                   relative energy (kcal/mol)
1          H12-O1-C2-C3 -63°; O1-C2-C3-C4 138°; C3-C4-C5-C6 39°    0.00
2          H12-O1-C2-C3 -61°; O1-C2-C3-C4 141°; C3-C4-C5-C6 -144°  0.04
3          H12-O1-C2-C3 -52°; O1-C2-C3-C4 -89°; C3-C4-C5-C6 35°    0.17
4          H12-O1-C2-C3 169°; O1-C2-C3-C4 97°; C3-C4-C5-C6 -39°    0.57
5          H12-O1-C2-C3 -45°; O1-C2-C3-C4 -9°; C3-C4-C5-C6 -45°    2.67

**OC/C=C/c1cccc(O)c1**

conformer  shape                                                                      relative energy (kcal/mol)
1          H12-O1-C2-C3 55°; O1-C2-C3-C4 -120°; C3-C4-C5-C6 179°; C8-C9-O10-H20 179°  0.00
2          H12-O1-C2-C3 -55°; O1-C2-C3-C4 119°; C3-C4-C5-C6 6°; C8-C9-O10-H20 0°      0.09
3          H12-O1-C2-C3 55°; O1-C2-C3-C4 -119°; C3-C4-C5-C6 172°; C8-C9-O10-H20 -1°   0.09
4          H12-O1-C2-C3 -64°; O1-C2-C3-C4 -6°; C3-C4-C5-C6 167°; C8-C9-O10-H20 -180°  0.61
5          H12-O1-C2-C3 178°; O1-C2-C3-C4 0°; C3-C4-C5-C6 173°; C8-C9-O10-H20 0°      1.01